Calculated bond lengths and angles (isolated molecules, atoms numbered as in the SMILES, hydrogens last)

N#C[C@H](CCCl)c1ccc([N+](=O)[O-])cc1:

bond: length (Å)
- N1#C2: 1.156
- C2-C3: 1.466
- C3-C4: 1.541
- C4-C5: 1.513
- C5-Cl6: 1.789
- C3-C7: 1.514
- C7:C8: 1.394
- C8:C9: 1.389
- C9:C10: 1.385
- C10-N11: 1.470
- N11=O12: 1.222
- N11-O13: 1.222
- C10:C14: 1.386
- C14:C15: 1.387
- C15:C7: 1.395

angle: value (degrees)
- N1-C2-C3: 178.0
- C2-C3-C4: 108.7
- C2-C3-C7: 111.1
- C4-C3-C7: 112.2
- C3-C4-C5: 113.4
- C4-C5-Cl6: 111.4
- C3-C7-C8: 119.5
- C3-C7-C15: 120.8
- C8-C7-C15: 119.6
- C7-C8-C9: 120.6
- C8-C9-C10: 118.4
- C9-C10-N11: 118.8
- C9-C10-C14: 122.4
- N11-C10-C14: 118.8

N#C[C@H](CCF)c1ccco1:

bond: length (Å)
- N1#C2: 1.156
- C2-C3: 1.466
- C3-C4: 1.539
- C4-C5: 1.508
- C5-F6: 1.390
- C3-C7: 1.493
- C7:C8: 1.355
- C8:C9: 1.434
- C9:C10: 1.353
- C10:O11: 1.363
- O11:C7: 1.360

angle: value (degrees)
- N1-C2-C3: 177.8
- C2-C3-C4: 110.3
- C2-C3-C7: 109.5
- C4-C3-C7: 112.0
- C3-C4-C5: 112.4
- C4-C5-F6: 109.2
- C3-C7-C8: 134.0
- C3-C7-O11: 115.3
- C8-C7-O11: 110.7
- C7-C8-C9: 106.0
- C8-C9-C10: 106.2
- C9-C10-O11: 110.6
- C10-O11-C7: 106.6

N#C[C@H](CCN)c1ccc(F)cc1:

bond: length (Å)
- N1#C2: 1.157
- C2-C3: 1.466
- C3-C4: 1.541
- C4-C5: 1.519
- C5-N6: 1.463
- C3-C7: 1.514
- C7:C8: 1.393
- C8:C9: 1.390
- C9:C10: 1.382
- C10-F11: 1.343
- C10:C12: 1.383
- C12:C13: 1.389
- C13:C7: 1.394

angle: value (degrees)
- N1-C2-C3: 177.9
- C2-C3-C4: 108.9
- C2-C3-C7: 111.2
- C4-C3-C7: 112.3
- C3-C4-C5: 112.6
- C4-C5-N6: 110.4
- C3-C7-C8: 119.5
- C3-C7-C13: 121.2
- C8-C7-C13: 119.2
- C7-C8-C9: 120.8
- C8-C9-C10: 118.4
- C9-C10-F11: 118.9
- C9-C10-C12: 122.3
- F11-C10-C12: 118.8